# Bonds broken and formed, calculated (isolated molecules, 298.15 K, bond dissociation enthalpies in kJ/mol, ±1.9 kJ/mol)

FC1SC2CCCC12 + hydrogen, [H][H] → C1CC2CSC2C1 + hydrogen fluoride, F
Broken: C-F in FC1SC2CCCC12 454.6, H-H in hydrogen, [H][H] 435.4
Formed: C-H in C1CC2CSC2C1 388.6, F-H in hydrogen fluoride, F 570.3
ΔH = 890.0 - 958.9 = -68.9 kJ/mol